Reaction enthalpies from bond strengths (calculated, isolated molecules, 298.15 K, bond dissociation enthalpies in kJ/mol, machine-learned potential, ±1.9 kJ/mol)

C=CC(Cl)OC=N + water (O) -> N=CO + C=CC(O)Cl: ΔH 0.2 kJ/mol
  broken: C-O in C=CC(Cl)OC=N 405.0, O-H in water (O) 496.4
  formed: C-O in N=CO 452.5, O-H in C=CC(O)Cl 448.7

C=CC1=CC1 + bromine (BrBr) -> C=CBr + BrC1=CC1: ΔH 20.4 kJ/mol
  broken: C-C in C=CC1=CC1 485.3, Br-Br in bromine (BrBr) 192.5
  formed: C-Br in C=CBr 333.9, C-Br in BrC1=CC1 323.5